# Conformers (calculated, gas phase, atoms numbered as in the SMILES, hydrogens last, ±0.4 kJ/mol)

## CC(C)(C)c1cccc(C(=O)NCO)c1

conformer: shape, energy above the lowest (kJ/mol)
1: C1-C2-C5-C6 -1°; C8-C9-C10-O11 -163°; C9-C10-N12-C13 175°; C10-N12-C13-O14 -64°; N12-C13-O14-H31 67°; hydrogen bond O14-H···O11 2.28 Å, 0.00
2: C1-C2-C5-C6 -61°; C8-C9-C10-O11 -159°; C9-C10-N12-C13 175°; C10-N12-C13-O14 -64°; N12-C13-O14-H31 67°; hydrogen bond O14-H···O11 2.27 Å, 0.04
3: C1-C2-C5-C6 -180°; C8-C9-C10-O11 -20°; C9-C10-N12-C13 -175°; C10-N12-C13-O14 64°; N12-C13-O14-H31 -67°; hydrogen bond O14-H···O11 2.27 Å, 0.95
4: C1-C2-C5-C6 1°; C8-C9-C10-O11 -21°; C9-C10-N12-C13 -175°; C10-N12-C13-O14 64°; N12-C13-O14-H31 -67°; hydrogen bond O14-H···O11 2.28 Å, 1.17
5: C1-C2-C5-C6 -122°; C8-C9-C10-O11 -22°; C9-C10-N12-C13 177°; C10-N12-C13-O14 -66°; N12-C13-O14-H31 68°, 4.41

## Nc1ccc([C@H]2C(=O)N[C@@H]2Br)cc1

1: H14-N1-C2-C3 26°; C4-C5-C6-C7 -42°, 0.00
2: H14-N1-C2-C3 -156°; C4-C5-C6-C7 17°, 0.92

## COC(=O)CC(=O)c1cccc(C#N)c1

1: C1-O2-C3-O4 0°; O2-C3-C5-C6 50°; C3-C5-C6-O7 -119°; C5-C6-C8-C9 -174°, 0.00
2: C1-O2-C3-O4 -1°; O2-C3-C5-C6 149°; C3-C5-C6-O7 118°; C5-C6-C8-C9 171°, 0.25
3: C1-O2-C3-O4 4°; O2-C3-C5-C6 83°; C3-C5-C6-O7 0°; C5-C6-C8-C9 179°, 1.13
4: C1-O2-C3-O4 -2°; O2-C3-C5-C6 157°; C3-C5-C6-O7 116°; C5-C6-C8-C9 -6°, 2.52
5: C1-O2-C3-O4 1°; O2-C3-C5-C6 172°; C3-C5-C6-O7 -106°; C5-C6-C8-C9 -1°, 2.79

## C/C(=C/[SiH3])C1CC1

1: C1-C2-C5-C6 68°, 0.00
2: C1-C2-C5-C6 143°, 10.99